# Computed geometry (isolated molecules, Å, at the energy minimum)

25
C7H13NO2S2
H 3.05 -1.25 -1.31
H -0.41 -2.51 1.58
H -0.11 0.11 -2.48
H 2.56 1.01 -1.73
S 1.66 -0.69 0.50
C -0.19 0.70 1.80
H 1.36 -1.64 -1.69
O -2.51 -0.23 -0.06
H -0.97 1.66 -0.75
H -1.75 -1.52 2.27
C -1.39 -2.07 1.41
O -0.91 -1.79 -1.12
H 0.68 2.07 -0.28
S -1.30 -1.00 0.01
H 0.53 1.73 -2.69
H -2.10 -2.84 1.12
C 2.03 -0.89 -1.30
H -1.22 2.49 1.31
H -0.96 2.14 3.11
N 1.91 0.31 -2.06
H 0.18 0.08 2.61
C 0.05 1.27 -0.66
C 0.06 0.17 0.41
C -0.82 1.84 2.08
C 0.55 0.85 -2.05
SMILES: C=C[C@@]1(S(C)(=O)=O)CCNCS1

20
C5H10N2O3
O 2.34 0.97 -1.12
H -1.76 -1.81 0.34
C -0.17 1.15 1.38
H 1.19 -1.82 -1.12
O 1.95 -1.21 -0.96
H 0.57 1.73 0.83
H -1.71 1.57 -0.09
H -2.07 0.22 1.00
H 0.87 0.25 2.89
H -0.09 -0.36 -2.50
H 1.06 -0.49 1.46
N 0.38 -0.02 2.05
H -0.62 1.80 2.12
O -0.46 -2.42 -1.10
H -0.07 1.27 -1.79
C -1.28 0.71 0.43
C 0.11 0.22 -1.60
C -1.02 -1.56 -0.43
C 1.58 0.05 -1.21
N -0.80 -0.24 -0.56
SMILES: NCCN(C=O)CC(=O)O

26
C7H14O4S
C 1.44 2.20 0.51
H 2.12 1.82 2.59
C -0.91 0.26 -0.61
C 0.21 -0.10 0.37
H 1.20 3.23 0.71
H -1.31 0.08 -3.55
O -0.37 -1.95 -1.92
H 1.81 1.98 -0.48
H 2.72 0.61 1.36
C 1.99 1.36 1.62
H 0.70 -0.81 2.97
H 1.07 -1.24 -0.90
O -0.35 -1.09 1.20
H 1.46 -1.91 1.80
O -2.61 -1.76 -0.87
C 0.58 1.14 1.15
H -0.21 1.48 1.80
O 1.35 -0.54 -0.30
C -2.13 -0.40 -3.02
S -1.51 -1.15 -1.54
C 0.51 -1.57 2.22
H -1.77 0.66 -0.08
H -2.54 -1.21 -3.61
H -0.00 -2.41 2.67
H -0.53 0.98 -1.33
H -2.91 0.31 -2.75
SMILES: CO[C@@](O)(CS(C)(=O)=O)C1CC1

17
C6H9OP
O 3.83 1.36 2.11
H -1.67 0.52 -2.54
H -1.47 -1.17 -2.03
C 2.97 1.51 1.28
H 2.40 2.45 1.20
H -1.63 -2.05 0.40
H -3.08 -0.41 -2.02
C -2.19 -1.20 0.79
H -1.95 -1.06 1.84
P -1.80 0.35 -0.12
C 1.17 0.34 0.09
C -0.04 0.30 -0.02
C 2.62 0.45 0.26
C -2.02 -0.25 -1.84
H -3.26 -1.39 0.70
H 3.06 -0.50 0.57
H 3.08 0.74 -0.69
SMILES: CP(C)C#CCC=O

24
C8H13NO2
C -1.41 -2.89 1.38
H 2.21 2.04 -4.10
H -0.10 1.24 -1.98
C 1.77 2.13 -2.03
N 0.75 1.45 -1.47
H 1.72 0.21 -0.10
H 1.85 3.66 -3.50
C 1.56 2.61 -3.44
H 0.49 -0.98 1.77
H -2.41 -2.73 3.37
C -1.60 -1.44 1.75
O 2.81 2.33 -1.42
H -2.24 -3.41 0.94
C -0.46 -0.49 1.56
C 0.86 0.88 -0.16
H -2.58 -1.03 1.55
C -0.40 0.11 0.17
H 0.53 2.50 -3.77
H -0.44 -3.18 1.02
H 1.02 1.65 0.59
H -0.53 0.35 2.26
C -1.51 -2.48 2.83
H -0.61 -2.51 3.42
O -1.30 -0.01 -0.63
SMILES: CC(=O)NCC(=O)CC1CC1

46
C15H28N2S
H -0.05 -3.32 -1.40
H 2.45 -2.71 0.34
C -3.24 -2.05 0.20
H 1.75 2.16 3.50
H 0.80 -2.67 0.93
H -1.17 -2.43 0.60
H 3.44 1.18 2.02
C 1.87 1.22 -0.55
C -1.80 -1.58 0.36
H 1.73 3.37 -0.49
H -3.70 -0.94 -2.30
C 2.06 2.73 2.62
S 0.21 0.97 1.49
H 1.83 -1.26 1.13
H -0.22 1.50 -0.79
H -4.19 -0.17 0.61
H -2.20 1.00 -0.49
H 1.62 -3.39 -1.93
C -3.65 -0.23 -1.47
C 0.44 0.75 -0.37
N 3.39 2.76 0.64
H 4.26 2.65 2.56
C -1.30 -0.91 -0.93
H 2.12 3.78 2.89
C 1.14 -1.56 -0.92
H 0.47 -2.38 -2.81
H -1.86 0.74 -2.20
H -3.29 -2.83 -0.57
C 0.76 -2.73 -1.82
C 3.39 2.27 2.03
N 0.12 -0.51 -0.94
H 0.36 3.36 1.40
H 3.59 3.75 0.66
H 2.12 1.33 -1.61
H -1.72 -0.88 1.19
C -2.22 0.26 -1.29
H 2.57 0.52 -0.11
H -1.41 -1.64 -1.74
H -4.30 0.61 -1.74
C 2.01 2.56 0.17
C 1.58 -2.08 0.46
H 2.03 -1.10 -1.37
C 1.09 2.56 1.44
H -3.58 -2.51 1.13
C -4.16 -0.90 -0.20
H -5.18 -1.26 -0.34
SMILES: CC(C)N(C1CCCCC1)[C@@H]1C[C@@H]2NCC[C@@H]2S1